## Tautomers (calculated, gas phase, 298.15 K, from a machine-learned potential, ±2 kJ/mol)

| tautomer A | tautomer B | ΔH (A to B) (kJ/mol) | ΔG (A to B) (kJ/mol) | B at equilibrium (%) |
| --- | --- | --- | --- | --- |
| CCC1CCC(=O)C([N+](=O)[O-])C1 | CCC1CCC(=O)C(=[N+]([O-])O)C1 | 4.3 | 7.6 | 4 |
| CCC1CCC(=O)C([N+](=O)[O-])C1 | CCC1CC=C(O)C([N+](=O)[O-])C1 | 25.2 | 26.8 | <1 |
| CCC1CCC(=O)C([N+](=O)[O-])C1 | CCC1CC=C(O)C(=[N+]([O-])O)C1 | 47.8 | 48.4 | <1 |
| CCC1CCC(=O)C([N+](=O)[O-])C1 | CCC1CCC(O)=C([N+](=O)[O-])C1 | -9.6 | -6.4 | 93 |